## Isomers of C6H4F6O2 (computed, isolated molecules, 298.15 K, machine-learned potential, ±0.2 kcal/mol)

| isomer | enthalpy above the lowest of these (kcal/mol) |
| --- | --- |
| O=C[C@@H](/C=C/C(F)(F)F)OC(F)(F)F | 0.0 |
| O=C[C@@H](/C=C\C(F)(F)F)OC(F)(F)F | 3.3 |